## Geometry (calculated, gas phase, Å, at the energy minimum)

54
C22H30NP
H -0.4762 0.9623 -0.6876
H -1.4457 1.3273 -4.0288
C 1.1136 -0.4390 -0.9174
H -2.4809 0.4330 2.5116
C -0.0997 2.1707 1.7047
H -0.3591 -0.4774 2.6873
H 0.7435 -4.9736 -1.3990
H 1.3879 0.0593 3.8632
H 2.1315 2.9297 3.1605
C 0.2126 -4.0316 -1.4215
C 1.9839 0.7895 3.3090
H -2.1951 2.7203 1.9480
H -2.5420 0.1761 0.7795
H -1.7253 -4.8941 -1.6249
H 1.4748 1.9419 -2.0123
C -1.1118 -1.5373 -1.6177
H 2.8789 -3.8166 -1.2846
C 1.3352 2.0545 -0.9377
H -0.8250 -0.3303 -4.2107
H 1.5937 2.3659 4.7367
C 1.5030 2.1879 3.6639
H -0.5533 -1.0845 1.0629
C -1.9213 0.5633 1.5860
H -3.8765 0.1781 -3.5617
H 2.6404 1.1411 1.3069
H 0.0116 0.8327 -3.1664
H -4.1891 -1.0867 -2.3845
H -1.7566 2.3102 0.2987
C -1.7883 -2.7383 -1.7030
H -3.1315 -1.4195 -3.7799
H 3.0192 0.6451 3.6226
H -0.5627 1.6266 3.7449
H 2.3263 2.1348 -0.4984
C -0.5663 -0.1743 1.6609
P -2.0151 0.0011 -2.0877
C -1.5824 2.0501 1.3440
H 0.3742 3.0260 1.2212
C 0.5068 0.8352 1.2023
C 0.0604 2.3545 3.2154
C 0.5607 0.8623 -0.3719
H -2.8441 -2.7437 -1.9276
H -0.3228 3.3418 3.4833
H 0.7968 2.9850 -0.7695
H 2.1503 -0.5040 1.5981
C -0.9628 0.4968 -3.5137
C -1.1445 -3.9849 -1.5594
C 0.9529 -2.8293 -1.3066
C 0.2918 -1.5686 -1.2827
H 4.1298 -1.6633 -1.1465
C 2.3633 -2.8676 -1.2312
C 1.8842 0.5332 1.8075
C 3.0485 -1.6922 -1.1265
N 2.4317 -0.5079 -0.9155
C -3.4296 -0.6716 -3.0444
SMILES: C[C@@H](c1nccc2cccc(P(C)C)c12)[C@@]12CCCC[C@@H]1CCC2

19
C5H9BrN2O2
C -0.2678 1.5276 0.6309
H 1.3426 -1.3074 0.1928
H 0.0803 2.5351 0.8444
H -0.1233 -2.2845 0.0145
N 0.4048 -0.8582 -2.2617
Br -0.3348 1.2692 3.3517
C -0.1826 -0.3647 -0.9713
C 0.2542 -1.2729 0.1652
H 0.0694 -1.3410 2.3098
C -0.2762 -0.7247 1.4835
H -1.2582 -0.4169 -1.1259
C 0.2679 1.0632 -0.7172
N 0.2534 0.6301 1.6661
O -0.3721 -1.1994 -3.1408
H -0.0958 1.7264 -1.5022
H -1.3746 -0.7274 1.4892
H -1.3663 1.5373 0.6276
H 1.3566 1.0956 -0.7099
O 1.6225 -0.8873 -2.3469
SMILES: O=[N+]([O-])C1CCN(Br)CC1